Calculated reaction energies (gas phase, 298.15 K, machine-learned potential, ±3 kJ/mol)

reaction: type; ΔH (kJ/mol); ΔG (kJ/mol); log10 K
CC(C)(C)CNC(=O)CN + C = CC + CC(C)CNC(=O)CN: exchange of groups with methane; 23; 16; -2.9
CC(C)(C)CNC(=O)CN + ClCl = CC(C)(CCl)CNC(=O)CN + Cl: chlorination of a saturated carbon; -123; -120; 21.0
CC(C)(C)CNC(=O)CN + C = CC(C)C + CCNC(=O)CN: exchange of groups with methane; 25; 15; -2.7
CC(C)(C)CNC(=O)CN + O = CC(C)(C)CN + NCC(=O)O: hydrolysis of the C(=O)-N bond; 37; 28; -5.0